Computed bond dissociation enthalpy by substituent (isolated molecules, 298.15 K, machine-learned potential, ±0.5 kcal/mol):

substituent: molecule; product; bond dissociation enthalpy (kcal/mol)
amino: CC(C)C1CN(N)CCO1; CC(C)C1CN(N)C[CH]O1 + [H]; 93.4
cyclopropyl: CC(C)C1CN(C2CC2)CCO1; CC(C)C1CN(C2CC2)C[CH]O1 + [H]; 96.6
bromo: CC(C)C1CN(Br)CCO1; CC(C)C1CN(Br)C[CH]O1 + [H]; 96.8
hydroxymethyl: CC(C)C1CN(CO)CCO1; CC(C)C1CN(CO)C[CH]O1 + [H]; 96.9
H: CC(C)C1CNCCO1; CC(C)C1CNC[CH]O1 + [H]; 96.9
carbamoyl: CC(C)C1CN(C(N)=O)CCO1; CC(C)C1CN(C(N)=O)C[CH]O1 + [H]; 97.0
ethyl: CCN1CCOC(C(C)C)C1; CCN1C[CH]OC(C(C)C)C1 + [H]; 97.0
acetyl: CC(=O)N1CCOC(C(C)C)C1; CC(=O)N1C[CH]OC(C(C)C)C1 + [H]; 97.0
tert-butyl: CC(C)C1CN(C(C)(C)C)CCO1; CC(C)C1CN(C(C)(C)C)C[CH]O1 + [H]; 97.0
vinyl: C=CN1CCOC(C(C)C)C1; C=CN1C[CH]OC(C(C)C)C1 + [H]; 97.1
methoxy: CON1CCOC(C(C)C)C1; CON1C[CH]OC(C(C)C)C1 + [H]; 97.1
aminomethyl: CC(C)C1CN(CN)CCO1; CC(C)C1CN(CN)C[CH]O1 + [H]; 97.1
acetamido: CC(=O)NN1CCOC(C(C)C)C1; CC(=O)NN1C[CH]OC(C(C)C)C1 + [H]; 97.2
isopropyl: CC(C)C1CN(C(C)C)CCO1; CC(C)C1CN(C(C)C)C[CH]O1 + [H]; 97.2
mercapto: CC(C)C1CN(S)CCO1; CC(C)C1CN(S)C[CH]O1 + [H]; 97.2
phenyl: CC(C)C1CN(c2ccccc2)CCO1; CC(C)C1CN(c2ccccc2)C[CH]O1 + [H]; 97.2
benzyl: CC(C)C1CN(Cc2ccccc2)CCO1; CC(C)C1CN(Cc2ccccc2)C[CH]O1 + [H]; 97.2
chloro: CC(C)C1CN(Cl)CCO1; CC(C)C1CN(Cl)C[CH]O1 + [H]; 97.3
dimethylamino: CC(C)C1CN(N(C)C)CCO1; CC(C)C1CN(N(C)C)C[CH]O1 + [H]; 97.3
fluoro: CC(C)C1CN(F)CCO1; CC(C)C1CN(F)C[CH]O1 + [H]; 97.3
formyl: CC(C)C1CN(C=O)CCO1; CC(C)C1CN(C=O)C[CH]O1 + [H]; 97.4
ethynyl: C#CN1CCOC(C(C)C)C1; C#CN1C[CH]OC(C(C)C)C1 + [H]; 97.5
trifluoromethyl: CC(C)C1CN(C(F)(F)F)CCO1; CC(C)C1CN(C(F)(F)F)C[CH]O1 + [H]; 97.5
nitro: CC(C)C1CN([N+](=O)[O-])CCO1; CC(C)C1CN([N+](=O)[O-])C[CH]O1 + [H]; 97.5
methoxycarbonyl: COC(=O)N1CCOC(C(C)C)C1; COC(=O)N1C[CH]OC(C(C)C)C1 + [H]; 97.5
carboxy: CC(C)C1CN(C(=O)O)CCO1; CC(C)C1CN(C(=O)O)C[CH]O1 + [H]; 97.6
cyano: CC(C)C1CN(C#N)CCO1; CC(C)C1CN(C#N)C[CH]O1 + [H]; 97.7
acetoxy: CC(=O)ON1CCOC(C(C)C)C1; CC(=O)ON1C[CH]OC(C(C)C)C1 + [H]; 97.8
methylsulfonyl: CC(C)C1CN(S(C)(=O)=O)CCO1; CC(C)C1CN(S(C)(=O)=O)C[CH]O1 + [H]; 97.8
methylthio: CSN1CCOC(C(C)C)C1; CSN1C[CH]OC(C(C)C)C1 + [H]; 98.4
hydroxy: CC(C)C1CN(O)CCO1; CC(C)C1CN(O)C[CH]O1 + [H]; 99.0
methyl: CC(C)C1CN(C)CCO1; CC(C)C1CN(C)C[CH]O1 + [H]; 100.2

tert-butyl: Cc1cccc2cc(C(C)(C)C)[nH]c12; Cc1cc[c]c2cc(C(C)(C)C)[nH]c12 + [H]; 112.0
aminomethyl: Cc1cccc2cc(CN)[nH]c12; Cc1cc[c]c2cc(CN)[nH]c12 + [H]; 113.1
ethyl: CCc1cc2cccc(C)c2[nH]1; CCc1cc2[c]ccc(C)c2[nH]1 + [H]; 113.1
dimethylamino: Cc1cccc2cc(N(C)C)[nH]c12; Cc1cc[c]c2cc(N(C)C)[nH]c12 + [H]; 113.1
amino: Cc1cccc2cc(N)[nH]c12; Cc1cc[c]c2cc(N)[nH]c12 + [H]; 113.2
cyclopropyl: Cc1cccc2cc(C3CC3)[nH]c12; Cc1cc[c]c2cc(C3CC3)[nH]c12 + [H]; 113.2
hydroxymethyl: Cc1cccc2cc(CO)[nH]c12; Cc1cc[c]c2cc(CO)[nH]c12 + [H]; 113.2
benzyl: Cc1cccc2cc(Cc3ccccc3)[nH]c12; Cc1cc[c]c2cc(Cc3ccccc3)[nH]c12 + [H]; 113.2
hydroxy: Cc1cccc2cc(O)[nH]c12; Cc1cc[c]c2cc(O)[nH]c12 + [H]; 113.3
vinyl: C=Cc1cc2cccc(C)c2[nH]1; C=Cc1cc2[c]ccc(C)c2[nH]1 + [H]; 113.3
phenyl: Cc1cccc2cc(-c3ccccc3)[nH]c12; Cc1cc[c]c2cc(-c3ccccc3)[nH]c12 + [H]; 113.3
acetoxy: CC(=O)Oc1cc2cccc(C)c2[nH]1; CC(=O)Oc1cc2[c]ccc(C)c2[nH]1 + [H]; 113.3
methylthio: CSc1cc2cccc(C)c2[nH]1; CSc1cc2[c]ccc(C)c2[nH]1 + [H]; 113.4
carbamoyl: Cc1cccc2cc(C(N)=O)[nH]c12; Cc1cc[c]c2cc(C(N)=O)[nH]c12 + [H]; 113.4
mercapto: Cc1cccc2cc(S)[nH]c12; Cc1cc[c]c2cc(S)[nH]c12 + [H]; 113.5
acetyl: CC(=O)c1cc2cccc(C)c2[nH]1; CC(=O)c1cc2[c]ccc(C)c2[nH]1 + [H]; 113.5
methoxycarbonyl: COC(=O)c1cc2cccc(C)c2[nH]1; COC(=O)c1cc2[c]ccc(C)c2[nH]1 + [H]; 113.5
chloro: Cc1cccc2cc(Cl)[nH]c12; Cc1cc[c]c2cc(Cl)[nH]c12 + [H]; 113.5
methylsulfonyl: Cc1cccc2cc(S(C)(=O)=O)[nH]c12; Cc1cc[c]c2cc(S(C)(=O)=O)[nH]c12 + [H]; 113.8
isopropyl: Cc1cccc2cc(C(C)C)[nH]c12; Cc1cc[c]c2cc(C(C)C)[nH]c12 + [H]; 113.9
nitro: Cc1cccc2cc([N+](=O)[O-])[nH]c12; Cc1cc[c]c2cc([N+](=O)[O-])[nH]c12 + [H]; 114.0
trifluoromethyl: Cc1cccc2cc(C(F)(F)F)[nH]c12; Cc1cc[c]c2cc(C(F)(F)F)[nH]c12 + [H]; 114.3

chloro: COC(CCl)(OC)C1CC1; C[O] + CO[C](CCl)C1CC1; 84.0
cyanomethyl: COC(CCC#N)(OC)C1CC1; C[O] + CO[C](CCC#N)C1CC1; 88.0
vinyl: C=CCC(OC)(OC)C1CC1; C=CC[C](OC)C1CC1 + C[O]; 88.5
hydroxy: COC(CO)(OC)C1CC1; C[O] + CO[C](CO)C1CC1; 88.9
H: COC(C)(OC)C1CC1; C[O] + CO[C](C)C1CC1; 89.1
4-fluorophenyl: COC(Cc1ccc(F)cc1)(OC)C1CC1; C[O] + CO[C](Cc1ccc(F)cc1)C1CC1; 89.2